Reaction thermochemistry, calculated (isolated molecules, 298.15 K, ±1.7 to 4 kJ/mol)

{"reaction": "CC(=O)OC1=CC(c2ccco2)C1 + nitric acid (O[N+](=O)[O-]) = CC(=O)OC1=CC(c2occc2[N+](=O)[O-])C1 + water (O)", "delta_h_kj_per_mol": -117}
{"reaction": "CC(C)(C)C1=CC(C(F)(F)F)C1 + chlorine (ClCl) = CC(C)(C)C1=CC(C(F)(F)F)C1Cl + hydrogen chloride (Cl)", "delta_h_kj_per_mol": -123}
{"reaction": "CC(C)(C)C1=CC(C2CO2)C1 + water (O) = CC(C)(C)C1=CC(C(O)CO)C1", "delta_h_kj_per_mol": -94}
{"reaction": "CC(C)(C)C1=CCC1 + water (O) = CC(C)(C)C1(O)CCC1", "delta_h_kj_per_mol": -56}
{"reaction": "CC(C)(C)C1C=C(c2ccco2)C1 + chlorine (ClCl) = CC(C)(C)C1C=C(c2ccco2)C1Cl + hydrogen chloride (Cl)", "delta_h_kj_per_mol": -131}
{"reaction": "CC(C)C1=CC(c2ccc(C#N)cc2)C1 + hydrogen chloride (Cl) = CC(C)C1(Cl)CC(c2ccc(C#N)cc2)C1", "delta_h_kj_per_mol": -80}
{"reaction": "CC(C)C1C=C(N)C1 + water (O) = CC(C)C1CC(N)C1O", "delta_h_kj_per_mol": -41}
{"reaction": "CC1C=C(C#N)C1 + water (O) = CC1C=C(C(N)=O)C1", "delta_h_kj_per_mol": -71}
{"reaction": "CC1C=C(C(N)=O)C1 + water (O) = CC1C=C(C(=O)O)C1 + ammonia (N)", "delta_h_kj_per_mol": 3}
{"reaction": "CC1C=CC1 + hydrogen ([H][H]) = methylcyclobutane (CC1CCC1)", "delta_h_kj_per_mol": -137}
{"reaction": "CCC1=CCC1 + hydrogen chloride (Cl) = CCC1CCC1Cl", "delta_h_kj_per_mol": -80}